Calculated reaction thermochemistry (isolated molecules, 298.15 K, from a machine-learned potential, ±0.02 eV)

reaction                                                                               ΔH (eV)  Gibbs energy of reaction (eV)
ClCC1C=C1 → C=C1C=C1 + hydrogen chloride (Cl)                                          0.745    0.322
ClCC1C=C1 + methane (C) → CC1C=C1 + chloromethane (CCl)                                0.226    0.178
ClCC1C=C1 + chlorine (ClCl) → ClCC1(Cl)C=C1 + hydrogen chloride (Cl)                   -1.439   -1.408
ClCC1C=C1 + hydrogen ([H][H]) → chloromethylcyclopropane (ClCC1CC1)                    -2.344   -1.942
CCc1ccc(CO)s1 + chlorine (ClCl) → CCc1ccc(C(O)Cl)s1 + hydrogen chloride (Cl)           -1.370   -1.335
CCc1ccc(CO)s1 + nitric acid (O[N+](=O)[O-]) → CCc1cc([N+](=O)[O-])c(CO)s1 + water (O)  -1.341   -1.242
CCc1ccc(CO)s1 + nitric acid (O[N+](=O)[O-]) → CCc1sc(CO)cc1[N+](=O)[O-] + water (O)    -1.289   -1.205
CCc1ccc(CO)s1 → CCc1ccc(C=O)s1 + hydrogen ([H][H])                                     0.559    0.204